## Enthalpies of isomers (computed, gas phase, 298.15 K, ±0.3 kcal/mol)

### C5H6N2

| isomer | enthalpy above the lowest of these (kcal/mol) |
| --- | --- |
| c1n[nH]c2c1CC2 | 35.7 |
| c1nc2c([nH]1)CC2 | 26.2 |
| C=Cc1cn[nH]c1 | 6.2 |
| Cc1ccnnc1 | 5.9 |
| C=Cn1ccnc1 | 0.0 |

### C7H14N2O4

| isomer | enthalpy above the lowest of these (kcal/mol) |
| --- | --- |
| CC(C)(C)[C@@H](N)C(=O)OC[N+](=O)[O-] | 60.7 |
| CC(C)(C)COC(=O)[C@@H](N)[N+](=O)[O-] | 56.9 |
| CC(=O)OCOC(=O)[C@@H](N)N(C)C | 7.4 |
| COC[C@@H](N)C(=O)NCOC(C)=O | 0.0 |

### C8H5F2N5O4S

| isomer | enthalpy above the lowest of these (kcal/mol) |
| --- | --- |
| O=C(O[C@@H](F)Oc1csnn1)c1cc(F)n(/C=N/O)n1 | 0.3 |
| O=C(O[C@@H](F)Oc1csnn1)c1cc(F)n(/C=N\O)n1 | 0.0 |